Calculated geometry (isolated molecules, Å, at the energy minimum)

CSc1cnoc1CN[C@H]1CC[C@H]2CC[C@@H](S(C)(=O)=O)CC[C@H]21, C16H26N2O3S2

Rotational constants (GHz): 0.306, 0.174, 0.130

49
C16H26N2O3S2
H 0.66 -1.31 0.64
C -0.91 2.14 -0.51
H -2.79 2.64 0.38
H 0.53 -1.79 -3.49
C -1.48 -1.53 0.84
H 2.28 -4.46 2.12
H 0.21 0.34 -0.16
H -0.82 0.02 -2.30
C 0.16 -0.91 2.73
C -1.14 2.70 1.82
C -0.58 0.42 2.82
H 0.76 1.66 1.69
H -0.51 3.52 2.15
H -2.18 -1.84 1.61
H -2.26 -0.20 -0.69
C 2.01 -3.41 2.09
S 2.02 -0.85 -1.84
H -1.92 2.58 2.57
C -1.84 -0.11 0.31
H -0.18 -1.56 3.54
H 2.07 -2.97 3.08
H -1.74 4.04 0.17
N 2.32 2.72 -3.52
C 0.65 1.38 -2.88
C -0.31 1.40 1.68
C 2.82 1.61 -3.04
C -0.06 -1.64 1.40
C -0.79 1.04 -2.69
N -1.54 1.92 -1.81
H -1.65 0.23 2.87
H -1.57 -2.25 0.02
H -0.31 0.90 3.76
H -1.69 2.81 -2.27
H 1.58 -2.99 -2.72
H 0.07 2.63 -0.62
H -1.29 1.03 -3.66
O -0.49 -3.98 2.55
H 2.24 -1.92 -4.00
O 0.94 2.57 -3.43
H 2.63 -2.87 1.37
C 1.81 0.70 -2.62
H -2.63 0.32 0.93
C -0.65 0.85 0.28
O 0.32 -3.93 0.20
C 1.54 -1.99 -3.16
H 1.23 -0.75 2.87
C -1.75 2.98 0.43
S 0.33 -3.38 1.53
H 3.89 1.49 -3.01

OB(O)c1cnc([C@H](C/N=N/c2cc(Br)c[nH]2)c2nnno2)cn1, C11H10BBrN8O3

Rotational constants (GHz): 0.260, 0.091, 0.071

34
C11H10BBrN8O3
H 0.54 -0.55 2.49
C -0.54 -0.62 2.33
C -0.62 2.64 0.99
H 1.22 3.74 0.50
H -1.71 -0.66 -1.10
N 1.23 -1.77 0.05
C -2.05 4.22 0.33
H 2.98 -1.76 -1.05
H -1.05 -0.85 3.26
N -0.49 -5.14 2.21
O 1.47 -0.06 -4.56
N -0.15 1.44 1.50
C -0.77 4.68 0.11
O 0.35 -3.24 2.77
H 0.54 0.06 -4.32
Br -0.35 6.35 -0.62
C -0.56 -3.07 1.83
C -0.66 -0.90 -1.10
N 0.04 -0.63 -2.20
C -0.85 -1.71 1.29
C 1.93 -1.51 -1.05
C -0.06 -1.46 0.03
H -3.00 4.68 0.14
N -1.07 0.64 1.83
O 3.46 -0.88 -3.57
B 2.13 -0.61 -3.51
H 3.84 -0.65 -4.42
H -2.69 2.36 1.15
N -1.94 2.97 0.87
H -1.91 -1.68 1.06
N -1.11 -4.17 1.44
N 0.35 -4.65 2.99
C 1.35 -0.94 -2.19
C 0.14 3.70 0.53

C=C[C@H](S/C=C/P(C)C)c1ccccc1, C13H17PS

Rotational constants (GHz): 1.190, 0.174, 0.169

32
C13H17PS
H 2.13 0.44 2.19
H 3.70 -2.57 2.43
H 5.99 0.56 1.31
H -6.12 1.91 -0.55
C 4.30 -1.66 2.43
C 4.93 0.80 1.30
H 4.65 1.21 2.28
H -1.61 -2.08 -0.99
H -2.14 2.26 -2.09
C -2.49 0.57 -0.81
P 3.97 -0.71 0.89
H -0.23 -2.66 -2.92
C 1.28 -0.35 0.43
C -2.87 1.73 -1.49
C -1.08 0.06 -0.93
H 0.35 -0.91 -3.05
C -1.01 -1.33 -1.49
H 4.06 -1.08 3.33
C -5.11 1.54 -0.63
H 5.35 -1.94 2.47
H -0.50 0.74 -1.55
H 4.75 1.56 0.54
S -0.37 0.11 0.77
C -3.44 -0.10 -0.03
C -4.17 2.21 -1.40
C -0.25 -1.65 -2.54
H -3.16 -0.99 0.51
H 1.44 -0.90 -0.49
H -5.46 -0.14 0.67
C -4.74 0.38 0.06
C 2.30 -0.11 1.27
H -4.45 3.11 -1.93